# Computed reaction enthalpies from bond strengths (isolated molecules, 298.15 K, bond dissociation enthalpies in kcal/mol, ±0.6 kcal/mol)

C=CC1CC(S(C)(=O)=O)C(=O)O1 + Br -> C=CBr + CS(=O)(=O)C1CCOC1=O; broken C-C in C=CC1CC(S(C)(=O)=O)C(=O)O1 101.1, Br-H in Br 87.2; formed C-Br in C=CBr 79.8, C-H in CS(=O)(=O)C1CCOC1=O 98.9; ΔH 188.3 - 178.7 = 9.6 kcal/mol